# Calculated geometry (isolated molecules, Å, at the energy minimum)

25
C7H14BO2P
C -0.99 1.57 0.93
C 0.08 1.05 0.02
H 0.14 1.51 -0.96
C -1.71 -1.50 -1.82
H -1.57 -2.28 -1.07
O 3.78 -0.39 1.91
H -1.02 -0.63 0.93
C 1.35 0.59 0.58
O 5.07 0.14 0.03
H -0.75 -1.29 -2.29
C -1.17 0.23 0.29
C 2.54 0.65 -0.03
B 3.84 0.12 0.64
P -2.36 0.05 -1.07
H -0.77 1.60 1.99
H 2.57 1.08 -1.02
H -2.40 -1.85 -2.58
H -3.48 -1.50 0.48
H 5.04 0.51 -0.85
C -3.78 -0.65 -0.14
H -4.55 -0.98 -0.84
H -4.21 0.12 0.50
H 1.30 0.16 1.58
H -1.59 2.39 0.57
H 4.64 -0.69 2.21
SMILES: CP(C)[C@@H]1C[C@H]1/C=C/B(O)O

32
C13H15NO3
C -0.19 -2.69 -0.97
N -0.51 -4.12 -0.96
O -0.35 2.28 -0.54
H -2.21 -2.14 -1.39
O -1.67 -4.45 -1.19
H -0.26 -0.50 3.60
C 1.21 1.24 -3.46
H 1.87 -3.04 -0.55
H 1.21 3.06 -2.41
C -1.21 -1.78 -1.21
H 0.36 1.92 3.80
H -1.68 0.30 -1.39
C 1.07 1.99 -2.36
H -1.25 2.38 3.28
C 0.40 0.00 -0.97
H -1.88 -0.04 3.11
C 0.73 1.47 -0.99
C -0.63 2.25 0.79
O 0.40 -4.90 -0.72
H 2.41 -0.60 -0.54
H 1.47 1.69 -4.40
C -0.91 -0.43 -1.21
H 1.59 1.65 -0.33
C -0.05 1.53 1.75
C 1.11 -2.29 -0.73
H -1.31 0.34 4.74
H -1.44 2.94 1.01
C -0.48 1.61 3.18
C -1.01 0.27 3.69
C 1.40 -0.94 -0.73
H 1.07 0.17 -3.44
H 0.74 0.83 1.51
SMILES: C=C[C@@H](O/C=C/CC)c1ccc([N+](=O)[O-])cc1

34
C14H14N2O2S2
C -0.66 2.55 1.74
S 0.80 -2.77 -2.37
O -0.81 2.68 0.37
H -1.93 1.34 -2.05
H 0.25 -1.09 -3.94
H -2.95 -0.25 1.98
C -1.14 -1.40 2.00
C -0.94 -0.87 -0.68
H -1.42 3.01 2.34
C -0.85 -0.55 -2.16
H 1.26 -0.46 -2.64
C -0.02 -1.67 0.01
H 3.08 0.47 2.86
C 1.03 1.50 0.73
H -1.71 -1.04 -2.63
S 0.36 2.04 -1.96
H 1.39 -3.24 -0.12
C -2.13 -0.63 1.40
C -1.01 0.94 -2.47
H -2.77 0.23 -0.44
N -0.11 -1.92 1.33
N 2.21 0.75 0.94
C -2.02 -0.37 0.05
H -1.17 -1.62 3.06
H 1.66 -0.57 2.47
H 2.02 -1.67 -0.63
C 0.40 -1.09 -2.86
H 3.04 1.30 0.74
C 2.11 0.42 2.37
C 1.15 -2.33 -0.66
O 1.21 1.38 3.01
C 0.24 2.01 -0.24
C 0.46 1.84 1.97
H -1.05 1.09 -3.55
SMILES: c1cnc2c(c1)[C@@H](CSc1occ3c1NCO3)CSC2